# Deprotonation enthalpies (calculated, gas phase, 298.15 K, machine-learned potential, ±2 kJ/mol)

## O=C(O)CC=Cc1cccc(Br)c1

{"ion_formed": "O=C([O-])CC=Cc1cccc(Br)c1", "atom": "O", "deprotonation_enthalpy_kj_per_mol": 1407.6}
{"ion_formed": "O=C(O)[CH-]C=Cc1cccc(Br)c1", "atom": "C", "deprotonation_enthalpy_kj_per_mol": 1427.1}

## COC(O)Cc1ccccc1

{"ion_formed": "COC([O-])Cc1ccccc1", "atom": "O", "deprotonation_enthalpy_kj_per_mol": 1508.5}

## CC(C)c1[nH]nc(C(O)C(F)F)c1C(F)(F)F

{"ion_formed": "CC(C)c1[n-]nc(C(O)C(F)F)c1C(F)(F)F", "atom": "N", "deprotonation_enthalpy_kj_per_mol": 1378.0}
{"ion_formed": "CC(C)c1[nH]nc(C([O-])C(F)F)c1C(F)(F)F", "atom": "O", "deprotonation_enthalpy_kj_per_mol": 1512.1}

## C=CONc1nc(C(C)C)nnc1S

{"ion_formed": "C=CONc1nc(C(C)C)nnc1[S-]", "atom": "S", "deprotonation_enthalpy_kj_per_mol": 1340.0}
{"ion_formed": "C=CO[N-]c1nc(C(C)C)nnc1S", "atom": "N", "deprotonation_enthalpy_kj_per_mol": 1355.0}

## SN1CCC(Br)C1

{"ion_formed": "[S-]N1CCC(Br)C1", "atom": "S", "deprotonation_enthalpy_kj_per_mol": 1450.5}